## Bond dissociation enthalpies, computed (isolated molecules, 298.15 K, some bonds left out, from a machine-learned potential, ±2 kJ/mol)

### C#Cc1nc(C(=O)OC)c[nH]1

bond	radicals formed	bond dissociation enthalpy (kJ/mol)
C-O	C#Cc1nc(C([O])=O)c[nH]1 + methyl radical ([CH3])	368
N-H	C#CC1=NC(C(=O)OC)=C[N]1 + hydrogen atom ([H])	400
C-H	C#Cc1nc(C(=O)O[CH2])c[nH]1 + hydrogen atom ([H])	414
C-O	C#Cc1nc([C]=O)c[nH]1 + methoxy radical (C[O])	420
C-C	C#Cc1n[c]c[nH]1 + CO[C]=O	468
C-H	C#Cc1nc(C(=O)OC)[c][nH]1 + hydrogen atom ([H])	509
C-C	[C]#C + COC(=O)c1c[nH][c]n1	598

### CC(=O)NC1CC(S(C)(=O)=O)C(=O)O1

bond	radicals formed	bond dissociation enthalpy (kJ/mol)
C-S	CC(=O)NC1C[CH]C(=O)O1 + C[S](=O)=O	287
C-S	CC(=O)NC1CC([S](=O)=O)C(=O)O1 + methyl radical ([CH3])	320
C-C	methyl radical ([CH3]) + CS(=O)(=O)C1CC(N[C]=O)OC1=O	377
C-H	[CH2]C(=O)NC1CC(S(C)(=O)=O)C(=O)O1 + hydrogen atom ([H])	412
C-N	acetyl radical (C[C]=O) + CS(=O)(=O)C1CC([NH])OC1=O	413
C-H	CC(=O)NC1[CH]C(S(C)(=O)=O)C(=O)O1 + hydrogen atom ([H])	415
C-H	CC(=O)N[C]1CC(S(C)(=O)=O)C(=O)O1 + hydrogen atom ([H])	419
C-H	CC(=O)NC1C[C](S(C)(=O)=O)C(=O)O1 + hydrogen atom ([H])	422
C-N	CC([NH])=O + CS(=O)(=O)C1C[CH]OC1=O	424
C-H	[CH2]S(=O)(=O)C1CC(NC(C)=O)OC1=O + hydrogen atom ([H])	439
N-H	CC(=O)[N]C1CC(S(C)(=O)=O)C(=O)O1 + hydrogen atom ([H])	465

### CC(=O)Nc1c[nH]c(F)n1

bond	radicals formed	bond dissociation enthalpy (kJ/mol)
C-N	acetyl radical (C[C]=O) + [NH]c1c[nH]c(F)n1	341
N-H	CC(=O)NC1=C[N]C(F)=N1 + hydrogen atom ([H])	349
C-C	methyl radical ([CH3]) + O=[C]Nc1c[nH]c(F)n1	375
N-H	CC(=O)[N]c1c[nH]c(F)n1 + hydrogen atom ([H])	399
C-H	[CH2]C(=O)Nc1c[nH]c(F)n1 + hydrogen atom ([H])	409
C-N	CC([NH])=O + Fc1n[c]c[nH]1	497
C-H	CC(=O)Nc1[c][nH]c(F)n1 + hydrogen atom ([H])	499
C-F	CC(=O)Nc1c[nH][c]n1 + fluorine atom ([F])	543

### CSCOC(=O)c1cccc(N)c1

bond	radicals formed	bond dissociation enthalpy (kJ/mol)
C-S	C[S] + [CH2]OC(=O)c1cccc(N)c1	300
C-S	methyl radical ([CH3]) + Nc1cccc(C(=O)OC[S])c1	307
C-O	[CH2]SC + Nc1cccc(C([O])=O)c1	337
N-H	CSCOC(=O)c1cccc([NH])c1 + hydrogen atom ([H])	384
C-H	CS[CH]OC(=O)c1cccc(N)c1 + hydrogen atom ([H])	394
C-H	[CH2]SCOC(=O)c1cccc(N)c1 + hydrogen atom ([H])	399
C-O	CSC[O] + Nc1cccc([C]=O)c1	407
C-N	CSCOC(=O)c1c[c]ccc1 + amino radical ([NH2])	437
C-C	CSCO[C]=O + Nc1c[c]ccc1	450
C-H	CSCOC(=O)c1c[c]cc(N)c1 + hydrogen atom ([H])	472
C-H	CSCOC(=O)c1cc[c]c(N)c1 + hydrogen atom ([H])	474
C-H	CSCOC(=O)c1[c]ccc(N)c1 + hydrogen atom ([H])	478
C-H	CSCOC(=O)c1[c]c(N)ccc1 + hydrogen atom ([H])	478

### O=C(O)c1ccc(CO)[nH]1

bond	radicals formed	bond dissociation enthalpy (kJ/mol)
C-O	[CH2]c1ccc(C(=O)O)[nH]1 + hydroxyl radical ([OH])	330
C-H	O=C(O)c1ccc([CH]O)[nH]1 + hydrogen atom ([H])	345
N-H	O=C(O)C1=CC=C(CO)[N]1 + hydrogen atom ([H])	415
O-H	[O]Cc1ccc(C(=O)O)[nH]1 + hydrogen atom ([H])	442
C-C	O=C(O)c1cc[c][nH]1 + [CH2]O	450
C-O	O=[C]c1ccc(CO)[nH]1 + hydroxyl radical ([OH])	459
O-H	[O]C(=O)c1ccc(CO)[nH]1 + hydrogen atom ([H])	465
C-C	O=[C]O + OCc1cc[c][nH]1	490
C-H	O=C(O)c1c[c]c(CO)[nH]1 + hydrogen atom ([H])	501
C-H	O=C(O)c1[c]cc(CO)[nH]1 + hydrogen atom ([H])	503

### CC(=O)c1ccncc1CN

bond	radicals formed	bond dissociation enthalpy (kJ/mol)
C-N	[CH2]c1cnccc1C(C)=O + amino radical ([NH2])	309
C-H	CC(=O)c1ccncc1[CH]N + hydrogen atom ([H])	316
C-C	methyl radical ([CH3]) + NCc1cnccc1[C]=O	355
C-C	CC(=O)c1[c]cncc1 + [CH2]N	395
C-C	acetyl radical (C[C]=O) + NCc1[c]ccnc1	398
C-H	[CH2]C(=O)c1ccncc1CN + hydrogen atom ([H])	407
N-H	CC(=O)c1ccncc1C[NH] + hydrogen atom ([H])	423
C-H	CC(=O)c1ccn[c]c1CN + hydrogen atom ([H])	449
C-H	CC(=O)c1c[c]ncc1CN + hydrogen atom ([H])	451
C-H	CC(=O)c1[c]cncc1CN + hydrogen atom ([H])	467

### C=COC(=O)CB(O)O

bond	radicals formed	bond dissociation enthalpy (kJ/mol)
C-O	C=C[O] + O=[C]CB(O)O	324
C-C	C=CO[C]=O + [CH2]B(O)O	394
C-H	C=COC(=O)[CH]B(O)O + hydrogen atom ([H])	402
C-O	vinyl radical ([CH]=C) + [O]C(=O)CB(O)O	426
C-B	[CH2]C(=O)OC=C + O[B]O	437
C-H	[CH]=COC(=O)CB(O)O + hydrogen atom ([H])	478
C-H	C=[C]OC(=O)CB(O)O + hydrogen atom ([H])	481
O-H	C=COC(=O)CB([O])O + hydrogen atom ([H])	489
B-O	C=COC(=O)C[B]O + hydroxyl radical ([OH])	631